# Bridge cut from zinc oxide, Zn13O13, calculated

Root-mean-square spreads of the atoms along three axes (Å): as cut 5.2 × 2.2 × 0.8, relaxed 5.3 × 3.0 × 0.6

Energy released: 25.5 eV, ±2%

---

# Cross cut from potassium bromide, K20Br20, heated, 1.5 ps at each temperature

| temperature (K) | bonds left from before heating | pieces | outcome |
| --- | --- | --- | --- |
| 300 | 99% | 1 | bends but holds |
| 700 | 88% | 1 | bends but holds |
| 1100 | 79% | 1 | rearranges |
| 1600 | 69% | 1 | loses its order |
| 2200 | 42% | 1 | loses its order |

---

# Dumbbell cut from silicon, H44Si33, heated, 1.5 ps at each temperature

temperature (K),bonds left from before heating,pieces,outcome
300,100%,1,holds its shape
700,100%,1,holds its shape
1100,100%,1,holds its shape
1600,100%,1,holds its shape
2200,98%,2,loses a piece

Pieces at the end of 2200 K: H26Si22 and H18Si11

---

# Giraffe cut from different solids and heated, 1.5 ps at each temperature

cut from,atoms,300 K,700 K,1100 K,1600 K,2200 K
lithium fluoride,Li31F31,holds its shape,bends but holds,rearranges,loses its order,loses its order
copper,Cu62,loses its shape without heat,loses its shape without heat,loses its shape without heat,loses its shape without heat,loses its shape without heat
potassium bromide,K31Br31,loses its shape without heat,loses its shape without heat,loses its shape without heat,loses its shape without heat,loses its shape without heat
copper chloride,Cu17Cl17,loses its shape without heat,loses its shape without heat,loses its shape without heat,loses its shape without heat,loses its shape without heat
zinc oxide,Zn20O20,bends but holds,bends but holds,bends but holds,rearranges,rearranges
diamond,C61H80,holds its shape,holds its shape,holds its shape,holds its shape,bends but holds
silver chloride,Ag28Cl28,loses its shape without heat,loses its shape without heat,loses its shape without heat,loses its shape without heat,loses its shape without heat
table salt,Na26Cl26,loses its shape without heat,loses its shape without heat,loses its shape without heat,loses its shape without heat,loses its shape without heat
silicon,H80Si61,holds its shape,holds its shape,holds its shape,holds its shape,holds its shape
gold,Au70,loses its shape without heat,loses its shape without heat,loses its shape without heat,loses its shape without heat,loses its shape without heat
silicon carbide,C30H74Si31,holds its shape,holds its shape,holds its shape,holds its shape,holds its shape
germanium,Ge54H74,holds its shape,holds its shape,holds its shape,bends but holds,bends but holds
magnesium oxide,Mg32O32,loses its shape without heat,loses its shape without heat,loses its shape without heat,loses its shape without heat,loses its shape without heat

---

# Letter cut from diamond, C15H24, heated, 1.5 ps at each temperature

| temperature (K) | bonds left from before heating | pieces | outcome |
| --- | --- | --- | --- |
| 300 | 100% | 1 | holds its shape |
| 700 | 100% | 1 | holds its shape |
| 1100 | 100% | 1 | holds its shape |
| 1600 | 100% | 1 | holds its shape |
| 2200 | 100% | 1 | holds its shape |

---

# Spiral cut from silver, Ag36

Root-mean-square spreads of the atoms along three axes (Å): as cut 5.4 × 4.7 × 3.5, relaxed 3.1 × 2.1 × 1.9

Energy released: 32.1 eV, error not measured

As cut (Å):
Ag -8.11 -4.02 4.04
Ag -8.16 -2.02 1.99
Ag -8.12 -0.03 4.03
Ag -8.11 2.06 2.04
Ag -6.07 -6.05 4.05
Ag -6.08 4.10 2.05
Ag -6.08 4.05 10.16
Ag -4.05 -8.09 4.04
Ag -4.09 -6.12 6.08
Ag -4.04 6.08 2.08
Ag -4.08 6.09 10.11
Ag -2.03 -8.12 6.07
Ag -2.03 6.11 0.00
Ag -2.07 6.10 8.13
Ag -2.00 8.14 2.04
Ag -2.01 8.12 10.15
Ag -0.03 -8.11 4.05
Ag -0.01 -6.10 6.07
Ag 0.03 6.05 2.02
Ag -0.01 6.10 10.17
Ag 0.01 8.08 0.05
Ag 1.98 -8.15 6.11
Ag 2.03 4.05 10.16
Ag 2.02 6.07 0.02
Ag 2.00 6.06 8.10
Ag 4.07 -6.04 6.06
Ag 4.06 -4.02 8.13
Ag 4.07 4.02 -0.02
Ag 4.07 4.07 8.10
Ag 6.10 -4.03 6.11
Ag 6.10 -2.03 0.00
Ag 6.14 -2.06 8.13
Ag 6.08 0.01 -2.02
Ag 6.06 -0.00 6.13
Ag 6.11 2.02 -0.00
Ag 6.10 2.05 8.14

Relaxed (Å):
Ag (0.35, -0.72, 1.92); Ag (-2.34, -0.65, 2.24); Ag (-3.28, 0.83, 4.50); Ag (-3.36, 1.87, 2.02); Ag (-3.50, -1.88, 4.39); Ag (-0.91, 1.49, 0.79); Ag (-2.57, -0.40, 6.80); Ag (-1.22, -3.47, 3.67); Ag (-0.81, -1.00, 4.62); Ag (-2.96, 3.54, 4.20); Ag (-2.44, 2.39, 6.69); Ag (-2.24, -3.14, 6.41); Ag (-1.74, 4.03, 1.75); Ag (-0.42, 3.91, 5.57); Ag (-1.49, 5.88, 3.89); Ag (-2.71, 5.18, 6.34); Ag (-1.59, -5.58, 5.38); Ag (-0.52, -1.65, 8.00); Ag (0.70, 4.42, 2.99); Ag (-0.97, 1.04, 8.70); Ag (-0.36, 6.38, 1.41); Ag (0.36, -3.82, 6.08); Ag (0.01, 1.03, 6.17); Ag (0.55, 3.90, 0.26); Ag (-0.74, 1.77, 3.55); Ag (1.59, -1.42, 6.23); Ag (1.81, -3.01, 8.39); Ag (1.59, 1.98, 1.97); Ag (1.91, 2.81, 4.77); Ag (3.93, -1.33, 7.68); Ag (3.91, -1.37, 4.84); Ag (1.62, 0.07, 8.61); Ag (1.46, -2.59, 3.71); Ag (3.09, 0.96, 6.39); Ag (1.79, 0.18, 4.01); Ag (1.35, 2.82, 7.60)